Geometry (calculated, isolated molecules, Å, at the energy minimum):

**CN(/C=C/S)Cc1ccc(N)cc1, C10H14N2S**

Rotational constants (GHz): 1.195, 0.337, 0.289

27
C10H14N2S
C -1.895 1.167 -0.835
H 3.528 2.751 -1.563
H -0.189 0.457 -1.903
C -2.774 0.964 0.233
H -3.255 -0.318 1.886
C -0.661 -0.837 -0.254
H 0.612 -1.987 -1.544
H 3.370 0.931 0.572
N 1.781 -1.240 -0.014
H -4.086 2.420 -0.291
H -1.414 -1.891 1.454
S 4.129 1.558 -1.679
H -2.030 2.025 -1.480
H 0.323 -2.712 0.035
C -2.585 -0.148 1.053
C 0.503 -1.768 -0.482
N -3.781 1.891 0.509
H -4.563 1.513 1.016
H 2.909 -0.943 1.706
C 2.405 -0.335 -0.841
H 1.360 -0.075 1.709
C 1.863 -1.001 1.409
C -0.858 0.277 -1.071
C 3.195 0.687 -0.465
C -1.541 -1.031 0.807
H 1.397 -1.833 1.933
H 2.257 -0.523 -1.899

**CN(/C=C\S)Cc1ccc(N)cc1, C10H14N2S**

Rotational constants (GHz): 1.418, 0.338, 0.306

27
C10H14N2S
C 0.669 2.376 3.057
H 1.963 -0.311 -1.872
H -1.439 -4.454 -1.711
H -0.263 3.059 -0.818
H -1.996 -2.695 -0.156
H 1.025 3.147 3.723
S 0.603 0.779 3.769
C 0.950 0.902 0.332
N -0.128 1.749 0.849
H -1.719 2.930 0.195
H -1.276 1.605 -0.886
H -1.233 -0.628 0.940
H 1.204 -2.371 -2.978
H -0.206 -4.325 -2.814
H 1.590 1.469 -0.359
C -0.884 2.374 -0.224
N -0.913 -3.828 -2.298
C -0.683 -1.020 0.095
C 0.315 2.689 1.804
C -1.118 -2.181 -0.526
C 0.435 -0.328 -0.369
H -0.152 0.248 2.797
C -0.439 -2.692 -1.634
C 0.676 -2.000 -2.109
C 1.099 -0.835 -1.483
H 0.345 3.731 1.498
H 1.573 0.611 1.179